## Calculated vibrations (isolated molecules, harmonic)

### N[C@H]1C[C@@H]2[C@H](CCN2B(O)O)NCO1, C7H16BN3O3

Frequencies (harmonic, cm-1): 39, 73, 109, 121, 171, 200, 206, 232, 280, 289, 327, 344, 365, 390, 415, 432, 484, 494, 503, 553, 582, 591, 667, 677, 738, 803, 832, 859, 898, 905, 972, 980, 998, 1003, 1019, 1028, 1072, 1080, 1105, 1117, 1134, 1158, 1184, 1189, 1196, 1209, 1222, 1253, 1274, 1294, 1308, 1334, 1339, 1361, 1378, 1388, 1395, 1405, 1411, 1430, 1437, 1483, 1498, 1508, 1513, 1520, 1538, 1672, 2909, 3004, 3020, 3022, 3041, 3042, 3055, 3095, 3098, 3118, 3126, 3502, 3543, 3587, 3887, 3914
Zero-point energy: 162.9 kcal/mol
Entropy at 298.15 K (vibrations below 60 cm^-1 counted as 60): 473.4 J/(mol K)
Rotational constants (GHz): 1.094, 0.488, 0.359

### N[C@H]1C[C@@H]2[C@@H](CCN2B(O)O)NCO1, C7H16BN3O3

Frequencies (harmonic, cm-1): 42, 79, 101, 117, 135, 186, 205, 246, 271, 297, 316, 338, 367, 416, 424, 439, 472, 498, 522, 559, 565, 590, 629, 668, 719, 810, 844, 849, 888, 906, 982, 989, 998, 1014, 1019, 1027, 1049, 1071, 1097, 1134, 1138, 1173, 1177, 1197, 1205, 1221, 1234, 1260, 1271, 1298, 1332, 1335, 1347, 1363, 1382, 1383, 1397, 1410, 1414, 1424, 1447, 1475, 1498, 1504, 1507, 1520, 1538, 1672, 2994, 2998, 3010, 3014, 3030, 3034, 3043, 3051, 3111, 3112, 3122, 3503, 3547, 3588, 3889, 3902
Zero-point energy: 162.9 kcal/mol
Entropy at 298.15 K (vibrations below 60 cm^-1 counted as 60): 475.7 J/(mol K)
Rotational constants (GHz): 1.058, 0.500, 0.372

### OCC[C@H](O)[C@@H](O)Cc1ccc(F)cc1, C11H15FO3

Frequencies (harmonic, cm-1): 26, 33, 56, 61, 88, 153, 182, 217, 260, 302, 323, 335, 357, 394, 410, 423, 427, 454, 467, 499, 513, 554, 567, 628, 646, 731, 776, 834, 835, 848, 859, 884, 919, 959, 970, 979, 991, 1035, 1043, 1098, 1108, 1117, 1126, 1144, 1178, 1200, 1229, 1234, 1239, 1268, 1272, 1299, 1308, 1320, 1339, 1375, 1381, 1392, 1400, 1429, 1449, 1459, 1471, 1480, 1485, 1534, 1553, 1642, 1660, 2982, 3003, 3025, 3046, 3052, 3078, 3097, 3103, 3175, 3185, 3217, 3218, 3755, 3794, 3820
Zero-point energy: 156.9 kcal/mol
Entropy at 298.15 K (vibrations below 60 cm^-1 counted as 60): 506.3 J/(mol K)
Rotational constants (GHz): 1.380, 0.250, 0.233

### NC/C=N/CC=O, C4H8N2O

Frequencies (harmonic, cm-1): 50, 65, 125, 140, 198, 268, 341, 412, 506, 697, 760, 807, 902, 954, 986, 1068, 1086, 1112, 1170, 1194, 1236, 1323, 1384, 1387, 1396, 1411, 1465, 1475, 1679, 1731, 1786, 2956, 3003, 3009, 3035, 3063, 3069, 3505, 3579
Zero-point energy: 77.7 kcal/mol
Entropy at 298.15 K (vibrations below 60 cm^-1 counted as 60): 378.4 J/(mol K)
Rotational constants (GHz): 8.506, 1.032, 0.983

### O=C(CF)Nc1cccc(C(F)(F)F)c1, C9H7F4NO

Frequencies (harmonic, cm-1): 6, 31, 69, 94, 110, 130, 181, 230, 254, 291, 329, 364, 428, 460, 487, 517, 528, 572, 590, 641, 654, 659, 703, 712, 788, 817, 894, 896, 941, 996, 1010, 1017, 1038, 1079, 1097, 1123, 1179, 1192, 1213, 1251, 1264, 1271, 1344, 1351, 1367, 1392, 1465, 1491, 1537, 1598, 1648, 1670, 1767, 3090, 3152, 3190, 3200, 3222, 3255, 3615
Zero-point energy: 96.4 kcal/mol
Entropy at 298.15 K (vibrations below 60 cm^-1 counted as 60): 482.6 J/(mol K)
Rotational constants (GHz): 1.200, 0.279, 0.236

### O=C(CF)c1ccc(F)cc1, C8H6F2O

Frequencies (harmonic, cm-1): 51, 78, 101, 162, 228, 296, 359, 408, 421, 492, 514, 541, 637, 655, 682, 742, 833, 843, 860, 969, 994, 1011, 1033, 1075, 1101, 1118, 1179, 1259, 1273, 1321, 1327, 1336, 1394, 1445, 1495, 1551, 1638, 1652, 1740, 3056, 3144, 3208, 3215, 3221, 3228
Zero-point energy: 77.0 kcal/mol
Entropy at 298.15 K (vibrations below 60 cm^-1 counted as 60): 404.1 J/(mol K)
Rotational constants (GHz): 2.451, 0.646, 0.526